Computed forces (±9 meV/Å), one bond to hydrogen stretched or pressed. Atoms in the order of the SMILES, hydrogens last

molecule                                      bond     relaxed length (Å)  length (Å)  force on H, away from its neighbour (meV/Å)  energy above the relaxed shape (meV)
CC#CC/C=N\O                                   C5–H13   1.080               1.405       -4779                                        1045
C=C[C@@H](OC(=O)CO)C(F)(F)F                   O8–H19   0.964               1.157       -4997                                        600
O=[N+]([O-])c1ccc([C@@H]2CC[C@@H](CCl)C2)cc1  C14–H28  1.089               1.416       -4447                                        984
C=CO[C@@H](/C=C\CF)S(C)(=O)=O                 C10–H23  1.087               1.306       -4079                                        542
NC(=O)c1ccc(C2CC2)cc1                         C6–H16   1.082               0.995       3898                                         156
NC(=O)c1ccc(O)cc1                             O8–H15   0.960               1.249       -5812                                        1166
N[C@@H]1C=CCC[C@@H]1O                         C5–H15   1.095               1.312       -3743                                        504
O=CC[C@@H](Br)C1CC1                           C7–H15   1.080               0.950       6654                                         379